## Bond dissociation enthalpies (calculated, gas phase, 298.15 K, machine-learned potential, ±0.019 eV)

### NNc1cncs1

bond	radicals formed	bond dissociation enthalpy (eV)
N-N	amino radical ([NH2]) + [NH]c1cncs1	2.008
C-N	[NH]N + [c]1cncs1	3.716
N-H	[NH]Nc1cncs1 + hydrogen atom ([H])	3.491
N-H	N[N]c1cncs1 + hydrogen atom ([H])	3.042
C-H	NNc1[c]ncs1 + hydrogen atom ([H])	4.968
C-H	NNc1cn[c]s1 + hydrogen atom ([H])	4.804

### NNc1cnncn1

bond	radicals formed	bond dissociation enthalpy (eV)
N-N	amino radical ([NH2]) + [NH]c1cnncn1	2.804
C-N	[NH]N + [c]1cnncn1	3.777
N-H	[NH]Nc1cnncn1 + hydrogen atom ([H])	3.591
N-H	N[N]c1cnncn1 + hydrogen atom ([H])	3.290
C-H	NNc1[c]nncn1 + hydrogen atom ([H])	4.607
C-H	NNc1cnn[c]n1 + hydrogen atom ([H])	4.742

### NNc1cnns1

bond	radicals formed	bond dissociation enthalpy (eV)
N-N	amino radical ([NH2]) + [NH]c1cnns1	2.259
C-N	[NH]N + [c]1cnns1	3.786
N-H	[NH]Nc1cnns1 + hydrogen atom ([H])	3.531
N-H	N[N]c1cnns1 + hydrogen atom ([H])	3.160
C-H	NNc1[c]nns1 + hydrogen atom ([H])	5.046